Calculated conformers (isolated molecules, atoms numbered as in the SMILES, hydrogens last, machine-learned potential, ±0.1 kcal/mol)

CN(C)CO/C=C/[S@@](C)=O

conformer: shape | energy above the lowest (kcal/mol)
1: C1-N2-C4-O5 -65°; N2-C4-O5-C6 -179°; C4-O5-C6-C7 -1°; C6-C7-S8-C9 -117° | 0.00
2: C1-N2-C4-O5 65°; N2-C4-O5-C6 179°; C4-O5-C6-C7 -1°; C6-C7-S8-C9 129° | 0.04
3: C1-N2-C4-O5 62°; N2-C4-O5-C6 91°; C4-O5-C6-C7 -173°; C6-C7-S8-C9 -118° | 0.59
4: C1-N2-C4-O5 -65°; N2-C4-O5-C6 175°; C4-O5-C6-C7 174°; C6-C7-S8-C9 -117° | 1.24
5: C1-N2-C4-O5 -65°; N2-C4-O5-C6 -72°; C4-O5-C6-C7 5°; C6-C7-S8-C9 -117° | 1.85

CN(C)CO/C=C\[S@@](C)=O

1: C1-N2-C4-O5 68°; N2-C4-O5-C6 -90°; C4-O5-C6-C7 160°; C6-C7-S8-C9 82° | 0.00
2: C1-N2-C4-O5 65°; N2-C4-O5-C6 179°; C4-O5-C6-C7 164°; C6-C7-S8-C9 81° | 0.71
3: C1-N2-C4-O5 -66°; N2-C4-O5-C6 -62°; C4-O5-C6-C7 160°; C6-C7-S8-C9 84° | 1.10

CN(C)CO/C=C/c1ccc(C#N)cc1

1: C1-N2-C4-O5 65°; N2-C4-O5-C6 177°; C4-O5-C6-C7 3°; C6-C7-C8-C9 22° | 0.00
2: C1-N2-C4-O5 67°; N2-C4-O5-C6 -91°; C4-O5-C6-C7 167°; C6-C7-C8-C9 165° | 0.90
3: C1-N2-C4-O5 -62°; N2-C4-O5-C6 -90°; C4-O5-C6-C7 173°; C6-C7-C8-C9 -161° | 0.95
4: C1-N2-C4-O5 65°; N2-C4-O5-C6 171°; C4-O5-C6-C7 167°; C6-C7-C8-C9 161° | 1.42
5: C1-N2-C4-O5 -66°; N2-C4-O5-C6 -64°; C4-O5-C6-C7 -178°; C6-C7-C8-C9 -166° | 1.57

CN(C)CO/C=C\c1ccc(C#N)cc1

1: C1-N2-C4-O5 67°; N2-C4-O5-C6 -96°; C4-O5-C6-C7 166°; C6-C7-C8-C9 -178° | 0.00
2: C1-N2-C4-O5 -64°; N2-C4-O5-C6 171°; C4-O5-C6-C7 176°; C6-C7-C8-C9 -1° | 0.42
3: C1-N2-C4-O5 65°; N2-C4-O5-C6 170°; C4-O5-C6-C7 172°; C6-C7-C8-C9 -178° | 0.45